Calculated positions (Å), relaxed molecules. Atoms in the order of the SMILES, hydrogens last

atom x y z
N1 -0.962 0.746 -2.582
C2 -0.306 1.724 -1.924
O3 -0.138 2.843 -2.367
C4 0.320 1.364 -0.583
C5 -0.230 0.205 0.194
O6 -0.898 -0.707 -0.214
O7 0.134 0.319 1.503
C8 0.060 -0.782 2.348
O9 -0.306 -0.620 3.468
C10 0.536 -2.109 1.818
Br11 2.183 -1.953 0.814
H12 -1.408 0.995 -3.447
H13 -1.193 -0.113 -2.115
H14 0.311 2.254 0.040
H15 1.372 1.130 -0.766
H16 0.725 -2.755 2.665
H17 -0.201 -2.537 1.148

Bonds of each atom but hydrogen, with their lengths:
N1: C2 1.349, H12 1.005, H13 1.005
C2: N1 1.349, O3 1.215, C4 1.523
O3: C2 1.215
C4: C2 1.523, C5 1.500, H14 1.086, H15 1.093
C5: C4 1.500, O6 1.202, O7 1.363
O6: C5 1.202
O7: C5 1.363, C8 1.390
C8: O7 1.390, O9 1.189, C10 1.506
O9: C8 1.189
C10: C8 1.506, Br11 1.935, H16 1.082, H17 1.084
Br11: C10 1.935

Double bonds: C2=O3, C5=O6, C8=O9

SMILES: NC(=O)CC(=O)OC(=O)CBr

atom x y z
O1 2.329 0.020 -0.624
C2 1.166 -0.223 -0.487
C3 0.338 -1.502 -0.442
C4 -0.940 -0.620 -0.427
C5 -0.077 0.670 -0.329
C6 -0.128 1.409 0.981
F7 0.059 0.508 2.025
H8 0.479 -2.169 -1.290
H9 0.506 -2.050 0.485
H10 -1.591 -0.786 0.426
H11 -1.518 -0.676 -1.344
H12 -0.196 1.380 -1.148
H13 -1.095 1.887 1.133
H14 0.667 2.151 1.040

Bonds of each atom but hydrogen, with their lengths:
O1: C2 1.196
C2: O1 1.196, C3 1.524, C5 1.539
C3: C2 1.524, C4 1.553, H8 1.088, H9 1.090
C4: C3 1.553, C5 1.555, H10 1.086, H11 1.085
C5: C2 1.539, C4 1.555, C6 1.505, H12 1.090
C6: C5 1.505, F7 1.392, H13 1.089, H14 1.089
F7: C6 1.392

Double bond: O1=C2

SMILES: O=C1CC[C@H]1CF

atom x y z
C1 0.826 -2.215 1.532
P2 -0.700 -1.403 0.907
C3 -1.137 -0.454 2.417
C4 -0.044 -0.110 -0.199
C5 0.835 0.677 0.385
O6 1.572 1.248 1.084
C7 -0.466 -0.028 -1.644
C8 -0.478 1.401 -2.160
N9 0.843 1.988 -1.965
H10 0.553 -2.936 2.302
H11 1.530 -1.496 1.956
H12 1.311 -2.749 0.718
H13 -1.990 0.189 2.208
H14 -1.420 -1.157 3.200
H15 -0.308 0.158 2.779
H16 -1.462 -0.462 -1.739
H17 0.196 -0.630 -2.275
H18 -1.189 1.983 -1.575
H19 -0.813 1.409 -3.203
H20 0.831 2.987 -2.109
H21 1.509 1.599 -2.619

Bonds of each atom but hydrogen, with their lengths:
C1: P2 1.838, H10 1.090, H11 1.092, H12 1.088
P2: C1 1.838, C3 1.836, C4 1.824
C3: P2 1.836, H13 1.088, H14 1.090, H15 1.092
C4: P2 1.824, C5 1.316, C7 1.508
C5: C4 1.316, O6 1.165
O6: C5 1.165
C7: C4 1.508, C8 1.519, H16 1.091, H17 1.095
C8: C7 1.519, N9 1.459, H18 1.089, H19 1.096
N9: C8 1.459, H20 1.009, H21 1.011

Double bonds: C4=C5, C5=O6

SMILES: CP(C)C(=C=O)CCN